Conformers of NC[N@@]1C[C@H]1c1ccncc1 (computed, isolated molecules, atoms numbered as in the SMILES, hydrogens last, ±0.1 kcal/mol):

conformer: shape, energy above the lowest (kcal/mol)
1: H12-N1-C2-N3 67°; N1-C2-N3-C4 -155°; C4-C5-C6-C7 173°, 0.00
2: H12-N1-C2-N3 53°; N1-C2-N3-C4 89°; C4-C5-C6-C7 150°, 0.78
3: H12-N1-C2-N3 62°; N1-C2-N3-C4 84°; C4-C5-C6-C7 158°, 1.99
4: H12-N1-C2-N3 142°; N1-C2-N3-C4 -19°; C4-C5-C6-C7 145°, 2.55
5: H12-N1-C2-N3 -66°; N1-C2-N3-C4 93°; C4-C5-C6-C7 151°, 4.32